Calculated positions (Å) and forces (eV/Å, ±0.009), distorted molecules. Atoms in the order of the SMILES, hydrogens last

## SCCCc1cccs1

Energy above the relaxed shape: 0.306 eV

Positions:
S1 2.775 -0.891 -0.179
C2 1.192 -1.536 0.462
C3 0.088 -1.718 -0.566
C4 -0.277 -0.430 -1.286
C5 -0.758 0.615 -0.317
C6 -0.110 1.752 0.049
C7 -0.809 2.522 1.051
C8 -1.966 1.913 1.358
S9 -2.246 0.495 0.487
H10 3.075 -1.897 -0.978
H11 1.399 -2.466 0.959
H12 0.881 -0.848 1.201
H13 -0.745 -2.220 -0.152
H14 0.444 -2.471 -1.357
H15 -1.083 -0.618 -2.007
H16 0.516 -0.032 -1.824
H17 0.838 1.991 -0.315
H18 -0.441 3.454 1.458
H19 -2.684 2.303 2.082

Forces:
S1 -0.330 0.520 0.359
C2 0.258 -0.681 -0.862
C3 1.964 -0.934 -2.193
C4 -2.377 -0.378 1.075
C5 0.448 0.037 -0.663
C6 -0.787 0.262 1.037
C7 1.208 -0.336 -1.124
C8 -1.363 0.972 1.410
S9 -0.618 -0.652 0.155
H10 -0.001 -0.438 -0.259
H11 0.064 -0.421 0.216
H12 -0.202 0.893 0.816
H13 -1.061 -0.137 0.785
H14 -0.253 1.002 0.934
H15 0.159 -0.130 0.075
H16 1.642 0.585 -0.865
H17 1.284 0.388 -0.577
H18 -0.152 -0.152 0.057
H19 0.116 -0.401 -0.377

## C=C/C=C\N[C@@H](C=C)[S@@](C)=O

Energy above the relaxed shape: 0.329 eV

Positions:
C1 -0.846 2.311 3.674
C2 -0.671 1.631 2.568
C3 0.625 1.201 2.120
C4 0.878 0.540 1.010
N5 -0.098 0.034 0.093
C6 0.288 -0.077 -1.258
C7 1.327 -1.126 -1.528
C8 2.257 -1.010 -2.471
S9 -1.240 -0.421 -2.248
C10 -1.574 -2.047 -1.652
O11 -2.276 0.462 -1.576
H12 -1.855 2.617 4.001
H13 -0.021 2.522 4.412
H14 -1.497 1.404 1.961
H15 1.505 1.410 2.765
H16 1.878 0.220 0.714
H17 -0.980 0.496 0.190
H18 0.590 0.864 -1.736
H19 1.253 -2.008 -0.971
H20 2.956 -1.794 -2.627
H21 2.372 -0.144 -3.065
H22 -2.579 -2.318 -1.946
H23 -1.512 -2.065 -0.538
H24 -0.862 -2.727 -2.072

Forces:
C1 -0.393 1.150 2.903
C2 1.143 -0.326 -0.533
C3 1.137 0.528 1.421
C4 -0.086 -1.632 -2.283
N5 0.845 0.261 1.588
C6 0.363 -0.151 -1.255
C7 -0.310 1.299 -0.617
C8 -0.177 -0.251 0.527
S9 -0.909 1.193 0.892
C10 -0.215 -0.309 1.427
O11 0.755 -0.646 -0.702
H12 0.681 -0.142 -0.266
H13 -0.863 -0.190 -1.108
H14 -1.070 -0.191 -0.705
H15 -0.788 -0.018 -0.458
H16 -0.127 0.256 0.339
H17 -0.680 0.231 -0.198
H18 0.128 0.118 0.131
H19 -0.101 -1.160 0.876
H20 0.422 -0.562 -0.176
H21 0.000 0.820 -0.462
H22 -0.130 0.065 -0.205
H23 -0.007 0.131 -0.846
H24 0.384 -0.474 -0.293